## Isomers of C6H9NO (computed, gas phase, 298.15 K, machine-learned potential, ±0.18 kcal/mol)

isomer: enthalpy above the lowest of these (kcal/mol)
C=C(/C=C\N)C(C)=O: 0.0
C=C(/C=C/N)C(C)=O: 0.1